Reaction enthalpies from bond strengths (calculated, gas phase, 298.15 K, bond dissociation enthalpies in kJ/mol, ±2 kJ/mol):

CC(C)(C)CSCC1CC1 + hydrogen fluoride (F) -> CC(C)(C)CSCF + cyclopropane (C1CC1): ΔH 57.9 kJ/mol
  broken: C-C in CC(C)(C)CSCC1CC1 379.9, F-H in hydrogen fluoride (F) 570.3
  formed: C-F in CC(C)(C)CSCF 437.6, C-H in cyclopropane (C1CC1) 454.7

CC(C)(C)CSCCN + hydrogen ([H][H]) -> CC(C)(C)CS + ethylamine (CCN): ΔH -44.1 kJ/mol
  broken: S-C in CC(C)(C)CSCCN 308.0, H-H in hydrogen ([H][H]) 435.4
  formed: S-H in CC(C)(C)CS 361.8, C-H in ethylamine (CCN) 425.7

CC(C)(C)CSCCO + water (O) -> OCCSCO + isobutane (CC(C)C): ΔH 50.3 kJ/mol
  broken: C-C in CC(C)(C)CSCCO 332.8, O-H in water (O) 496.4
  formed: C-O in OCCSCO 374.0, C-H in isobutane (CC(C)C) 404.9

CC(C)(C)CSCS + hydrogen sulfide (S) -> methanethiol (CS) + CC(C)CSCS: ΔH 27.9 kJ/mol
  broken: C-C in CC(C)(C)CSCS 357.9, S-H in hydrogen sulfide (S) 380.5
  formed: C-S in methanethiol (CS) 311.1, C-H in CC(C)CSCS 399.4